**Proton affinities of C#Cc1cc(C#C)on1, calculated (gas phase, 298.15 K, ±2 kJ/mol)**

ion formed	atom	proton affinity (kJ/mol)
C#Cc1cc(C#C)o[nH+]1	N	853.1